# Enthalpies of homolysis, computed (gas phase, 298.15 K, ±0.6 kcal/mol)

## c1csc(-c2ccc(C3CO3)o2)c1

| bond | radicals formed | enthalpy of homolysis (kcal/mol) |
| --- | --- | --- |
| C-H | c1csc(-c2ccc([C]3CO3)o2)c1 + hydrogen atom ([H]) | 94.8 |
| C-H | [CH]1OC1c1ccc(-c2cccs2)o1 + hydrogen atom ([H]) | 103.2 |
| C-H | [c]1csc(-c2ccc(C3CO3)o2)c1 + hydrogen atom ([H]) | 115.5 |
| C-H | [c]1ccsc1-c1ccc(C2CO2)o1 + hydrogen atom ([H]) | 116.0 |
| C-C | [c]1ccc(-c2cccs2)o1 + [CH]1CO1 | 116.9 |
| C-H | [c]1ccc(-c2ccc(C3CO3)o2)s1 + hydrogen atom ([H]) | 117.9 |
| C-H | [c]1cc(C2CO2)oc1-c1cccs1 + hydrogen atom ([H]) | 120.1 |
| C-H | [c]1cc(-c2cccs2)oc1C1CO1 + hydrogen atom ([H]) | 120.9 |
| C-C | [c]1cccs1 + [c]1ccc(C2CO2)o1 | 131.7 |

## Brc1ccc(Br)s1

| bond | radicals formed | enthalpy of homolysis (kcal/mol) |
| --- | --- | --- |
| C-Br | bromine atom ([Br]) + Brc1cc[c]s1 | 83.3 |
| C-H | Brc1[c]cc(Br)s1 + hydrogen atom ([H]) | 116.7 |

## Brc1ccc(C2CC2)s1

| bond | radicals formed | enthalpy of homolysis (kcal/mol) |
| --- | --- | --- |
| C-Br | bromine atom ([Br]) + [c]1ccc(C2CC2)s1 | 83.6 |
| C-H | Brc1ccc([C]2CC2)s1 + hydrogen atom ([H]) | 94.4 |
| C-H | Brc1ccc(C2[CH]C2)s1 + hydrogen atom ([H]) | 109.1 |
| C-H | Brc1c[c]c(C2CC2)s1 + hydrogen atom ([H]) | 115.1 |
| C-H | Brc1[c]cc(C2CC2)s1 + hydrogen atom ([H]) | 116.6 |
| C-C | Brc1cc[c]s1 + [CH]1CC1 | 117.4 |

## Brc1ccc(Cc2ccccc2)s1

| bond | radicals formed | enthalpy of homolysis (kcal/mol) |
| --- | --- | --- |
| C-H | Brc1ccc([CH]c2ccccc2)s1 + hydrogen atom ([H]) | 78.7 |
| C-Br | bromine atom ([Br]) + [c]1ccc(Cc2ccccc2)s1 | 83.6 |
| C-C | [CH2]c1ccc(Br)s1 + phenyl radical ([c]1ccccc1) | 87.5 |
| C-C | Brc1cc[c]s1 + benzyl radical ([CH2]c1ccccc1) | 95.8 |
| C-H | Brc1ccc(Cc2c[c]ccc2)s1 + hydrogen atom ([H]) | 112.6 |
| C-H | Brc1ccc(Cc2[c]cccc2)s1 + hydrogen atom ([H]) | 112.8 |
| C-H | Brc1ccc(Cc2cc[c]cc2)s1 + hydrogen atom ([H]) | 113.0 |
| C-H | Brc1c[c]c(Cc2ccccc2)s1 + hydrogen atom ([H]) | 115.1 |
| C-H | Brc1[c]cc(Cc2ccccc2)s1 + hydrogen atom ([H]) | 116.5 |

## C#CCc1ccc(-c2ccc(F)cc2)s1

| bond | radicals formed | enthalpy of homolysis (kcal/mol) |
| --- | --- | --- |
| C-H | C#C[CH]c1ccc(-c2ccc(F)cc2)s1 + hydrogen atom ([H]) | 75.5 |
| C-C | C#C[CH2] + Fc1ccc(-c2cc[c]s2)cc1 | 95.1 |
| C-C | [C]#C + [CH2]c1ccc(-c2ccc(F)cc2)s1 | 106.8 |
| C-H | C#CCc1ccc(-c2[c]cc(F)cc2)s1 + hydrogen atom ([H]) | 113.0 |
| C-H | C#CCc1c[c]c(-c2ccc(F)cc2)s1 + hydrogen atom ([H]) | 115.0 |
| C-H | C#CCc1ccc(-c2c[c]c(F)cc2)s1 + hydrogen atom ([H]) | 115.2 |
| C-H | C#CCc1[c]cc(-c2ccc(F)cc2)s1 + hydrogen atom ([H]) | 115.5 |
| C-C | C#CCc1cc[c]s1 + Fc1cc[c]cc1 | 124.0 |
| C-F | C#CCc1ccc(-c2cc[c]cc2)s1 + fluorine atom ([F]) | 126.2 |
| C-H | [C]#CCc1ccc(-c2ccc(F)cc2)s1 + hydrogen atom ([H]) | 133.4 |

## C#CCc1ccc(-c2ccc(OC)cc2)s1

| bond | radicals formed | enthalpy of homolysis (kcal/mol) |
| --- | --- | --- |
| C-O | C#CCc1ccc(-c2ccc([O])cc2)s1 + methyl radical ([CH3]) | 60.8 |
| C-H | C#C[CH]c1ccc(-c2ccc(OC)cc2)s1 + hydrogen atom ([H]) | 76.2 |
| C-C | C#C[CH2] + COc1ccc(-c2cc[c]s2)cc1 | 95.4 |
| C-H | C#CCc1ccc(-c2ccc(O[CH2])cc2)s1 + hydrogen atom ([H]) | 98.0 |
| C-O | C#CCc1ccc(-c2cc[c]cc2)s1 + methoxy radical (C[O]) | 102.1 |
| C-C | [C]#C + [CH2]c1ccc(-c2ccc(OC)cc2)s1 | 107.0 |
| C-H | C#CCc1ccc(-c2[c]cc(OC)cc2)s1 + hydrogen atom ([H]) | 112.4 |
| C-H | C#CCc1ccc(-c2c[c]c(OC)cc2)s1 + hydrogen atom ([H]) | 112.6 |
| C-H | C#CCc1c[c]c(-c2ccc(OC)cc2)s1 + hydrogen atom ([H]) | 114.9 |
| C-H | C#CCc1[c]cc(-c2ccc(OC)cc2)s1 + hydrogen atom ([H]) | 115.7 |
| C-C | C#CCc1cc[c]s1 + COc1cc[c]cc1 | 124.9 |
| C-H | [C]#CCc1ccc(-c2ccc(OC)cc2)s1 + hydrogen atom ([H]) | 133.5 |